Geometry, calculated (isolated molecules, Å, at the energy minimum):

54
C19H33NO
C 4.277 -0.980 -0.347
H -3.299 -0.680 2.315
C 4.022 -1.876 -1.555
H -4.737 -0.272 0.777
H -0.411 3.262 -0.181
H 2.640 -0.111 -3.831
C -3.253 -1.521 -0.189
C -1.337 -0.639 3.124
C -0.318 1.463 2.018
H 0.355 -0.266 0.993
C -1.261 0.888 3.079
H 1.110 -1.598 -0.738
H -0.787 2.271 -1.582
C 1.887 -0.859 -0.936
H 2.079 1.839 -2.909
H 4.674 -0.024 -0.690
H 2.666 -1.613 0.946
H -3.712 -2.435 0.191
C 2.878 -0.795 0.255
H 0.728 3.174 -1.521
C -1.501 0.190 0.120
H -1.231 -1.883 0.449
C -3.601 0.933 -0.574
H 1.570 1.778 0.288
C -2.021 -1.151 0.648
C -0.179 0.650 0.730
H -4.283 1.773 -0.459
C 0.716 1.396 -0.282
H -1.647 -0.943 4.125
C -2.358 -1.207 2.140
C 2.406 1.081 -2.199
C 1.269 0.476 -1.373
C 0.022 2.596 -0.925
H -5.069 -0.591 -0.917
H 2.236 -1.996 -2.800
N 3.036 -0.039 -2.906
H 3.827 -2.900 -1.225
O -2.485 1.208 0.257
H 2.794 0.130 0.824
H -0.350 -1.083 2.965
H -2.935 -1.724 -1.216
H 0.458 0.238 -2.072
H -2.549 -2.256 2.381
H -0.946 1.267 4.053
C -4.271 -0.380 -0.203
H -0.637 2.478 1.782
H -1.336 0.037 -0.959
H 3.132 1.552 -1.528
H 4.838 -1.890 -2.274
H -3.267 0.901 -1.621
H 4.988 -1.401 0.362
H 0.689 1.544 2.439
C 2.751 -1.282 -2.155
H -2.268 1.269 2.907

Structure: C[C@H]([C@H]1CN[C@H]2CCC[C@@H]12)[C@H]1CCCC[C@H]2CCCO[C@H]21

16
C5H7FO2S
S 2.787 -0.267 -1.361
H 0.345 -1.737 0.626
H 0.786 -0.539 2.797
H -1.624 1.656 -2.145
C 1.374 -0.308 -0.586
O -1.178 -1.240 -1.033
C -1.931 1.033 -1.309
C 1.138 -0.998 0.729
C 0.773 -0.028 1.837
C -0.947 -0.071 -1.110
H -2.914 0.612 -1.485
H 2.059 -1.507 1.003
F -0.511 0.471 1.647
H -1.942 1.651 -0.413
H 1.453 0.823 1.867
O 0.331 0.447 -1.064

Structure: CC(=O)OC(=S)CCF

29
C11H15N3
C 0.820 -0.443 3.098
H 2.994 1.120 -3.738
C -0.628 -0.500 -2.497
H -2.411 -2.013 2.394
C -0.871 1.273 3.002
C 0.182 0.451 -0.416
H -0.639 1.565 4.025
N -1.975 -1.618 1.579
H 1.965 -0.311 -3.820
H 0.820 1.139 0.124
H 1.061 -0.155 4.121
H 2.912 0.003 -2.371
H -2.141 -2.017 -2.420
C 2.330 0.477 -3.161
H -0.574 -0.504 -3.579
H 1.491 0.096 2.418
H 0.625 1.772 -3.373
C 1.170 1.274 -2.568
N -2.326 -2.046 0.360
C 0.222 0.407 -1.785
C -1.501 -1.343 -1.868
H 0.995 -1.510 2.985
C -1.548 -1.307 -0.453
N -0.588 -0.151 2.845
H -0.281 1.898 2.320
C -0.709 -0.413 0.271
H -1.926 1.456 2.817
C -1.028 -0.657 1.609
H 1.559 2.058 -1.918

Structure: CCc1ccc2n[nH]c(N(C)C)c2c1